## Calculated bonds broken and formed (gas phase, 298.15 K, bond dissociation enthalpies in kJ/mol, from a machine-learned potential, ±1.8 kJ/mol)

COC(=O)CCCCCC1CC1 + methane, C → ethylcyclopropane, CCC1CC1 + CCCCC(=O)OC; broken C-C in COC(=O)CCCCCC1CC1 361, C-H in methane, C 438; formed C-C in ethylcyclopropane, CCC1CC1 363, C-H in CCCCC(=O)OC 424; ΔH 799 - 787 = 12 kJ/mol

C=C=CS + hydrogen, [H][H] → hydrogen sulfide, S + allene, C=C=C; broken S-C in C=C=CS 267, H-H in hydrogen, [H][H] 435; formed S-H in hydrogen sulfide, S 380, C-H in allene, C=C=C 379; ΔH 702 - 759 = -57 kJ/mol

OCCO[SiH3] + hydrogen chloride, Cl → [SiH3]OCCCl + water, O; broken C-O in OCCO[SiH3] 403, Cl-H in hydrogen chloride, Cl 431; formed C-Cl in [SiH3]OCCCl 356, O-H in water, O 496; ΔH 834 - 852 = -18 kJ/mol